Relaxed molecules, computed positions (Å). Atoms in no particular order

{"atoms": ["C", "C", "C", "C", "N", "C", "H", "F", "H", "C", "O", "C", "H", "H", "O", "H", "F", "H", "O", "H", "C", "F", "C", "H", "C", "H", "H", "C"],
 "positions": [[3.619, 1.001, 1.835], [-2.435, 0.088, 0.494], [-1.67, -0.499, -1.645], [-3.168, -0.491, 1.66], [-2.332, 0.168, -2.502], [2.607, 0.463, 0.868], [0.288, 1.596, -1.321], [4.213, 0.035, 2.54], [-3.965, 1.001, -2.761], [0.724, -0.475, -0.957], [-2.084, 1.219, 0.349], [0.901, 0.898, -0.769], [1.968, 2.429, 0.286], [-0.297, -2.069, -1.946], [-3.612, 0.473, -2.042], [-4.123, -0.884, 1.32], [4.587, 1.683, 1.206], [1.357, -2.429, -0.35], [-2.184, -0.9, -0.434], [-2.597, -1.316, 2.08], [-0.292, -0.978, -1.953], [3.062, 1.849, 2.711], [1.493, -1.364, -0.216], [3.033, -1.599, 1.267], [1.838, 1.367, 0.137], [-3.321, 0.281, 2.406], [-0.047, -0.648, -2.961], [2.438, -0.902, 0.696]]}

Bonds of each atom but hydrogen, with their lengths:
C1: C6 1.500, F8 1.335, F17 1.341, F22 1.340
C2: C4 1.494, O11 1.193, O19 1.379
C3: N5 1.272, O19 1.375, C21 1.491
C4: C2 1.494, H16 1.087, H20 1.088, H26 1.084
N5: C3 1.272, O15 1.394
C6: C1 1.500, C25 1.394, C28 1.386
F8: C1 1.335
C10: C12 1.397, C21 1.509, C23 1.390
O11: C2 1.193
C12: H7 1.081, C10 1.397, C25 1.385
O15: N5 1.394, H9 0.959
F17: C1 1.341
O19: C2 1.379, C3 1.375
C21: C3 1.491, C10 1.509, H14 1.091, H27 1.089
F22: C1 1.340
C23: C10 1.390, H18 1.082, C28 1.392
C25: C6 1.394, C12 1.385, H13 1.080
C28: C6 1.386, C23 1.392, H24 1.080

Double bonds: C2=O11, C3=N5
Aromatic bonds: C6:C25, C6:C28, C10:C12, C10:C23, C12:C25, C23:C28

SMILES: CC(=O)O/C(Cc1ccc(C(F)(F)F)cc1)=N\O

Atoms in the order of the SMILES: C4, C2, O11, O19, C3, C21, C10, C12, C25, C6, C1, F22, F17, F8, C28, C23, N5, O15

---

{"atoms": ["C", "H", "H", "F", "C", "O", "C", "C", "H", "F", "C", "F", "H", "O", "H", "O", "C"],
 "positions": [[-0.223, 1.787, -1.041], [-1.804, -0.69, 1.956], [1.153, 1.33, 0.503], [2.039, -1.448, -1.838], [-0.849, 1.136, 1.309], [-1.529, 1.807, 2.061], [0.173, 1.8, 0.414], [-1.036, -0.328, 1.289], [0.269, 2.841, 0.73], [1.671, -2.866, -0.259], [-0.397, -1.245, 0.563], [0.187, -2.548, -1.772], [-0.627, -2.298, 0.63], [-1.267, 1.349, -1.455], [0.516, 2.232, -1.73], [0.606, -0.915, -0.321], [1.117, -1.944, -1.041]]}

Bonds of each atom but hydrogen, with their lengths:
C1: C7 1.508, O14 1.205, H15 1.104
F4: C17 1.316
C5: O6 1.216, C7 1.512, C8 1.476
O6: C5 1.216
C7: C1 1.508, H3 1.091, C5 1.512, H9 1.092
C8: H2 1.080, C5 1.476, C11 1.333
F10: C17 1.330
C11: C8 1.333, H13 1.080, O16 1.377
F12: C17 1.328
O14: C1 1.205
O16: C11 1.377, C17 1.356
C17: F4 1.316, F10 1.330, F12 1.328, O16 1.356

Double bonds: C1=O14, C5=O6, C8=C11

SMILES: O=CCC(=O)/C=C\OC(F)(F)F

Atoms in the order of the SMILES: O14, C1, C7, C5, O6, C8, C11, O16, C17, F12, F10, F4